## Conformers (calculated, isolated molecules, atoms numbered as in the SMILES, hydrogens last, from a machine-learned potential, ±0.004 eV)

### OB(O)[C@H]1CCCCCC[C@@H]1CCCc1nnsn1

conformer,shape,relative energy (eV)
1,H20-O1-B2-O3 -179°; O1-B2-O3-H21 0°; O1-B2-C4-C5 101°; C10-C11-C12-C13 67°; C11-C12-C13-C14 179°,0.000
2,H20-O1-B2-O3 -179°; O1-B2-O3-H21 -179°; O1-B2-C4-C5 80°; C10-C11-C12-C13 74°; C11-C12-C13-C14 73°; hydrogen bond O3-H···N19 2.12 Å,0.011
3,H20-O1-B2-O3 1°; O1-B2-O3-H21 0°; O1-B2-C4-C5 97°; C10-C11-C12-C13 75°; C11-C12-C13-C14 -178°,0.123
4,H20-O1-B2-O3 179°; O1-B2-O3-H21 -179°; O1-B2-C4-C5 -83°; C10-C11-C12-C13 104°; C11-C12-C13-C14 -61°,0.144
5,H20-O1-B2-O3 -1°; O1-B2-O3-H21 -6°; O1-B2-C4-C5 -68°; C10-C11-C12-C13 -69°; C11-C12-C13-C14 178°,0.146

### CCOCN(c1nnon1)[C@H](OCCl)c1nnno1

conformer,shape,relative energy (eV)
1,C1-C2-O3-C4 -177°; C2-O3-C4-N5 -74°; O3-C4-N5-C6 112°; C4-N5-C6-N7 -25°; C4-N5-C11-O12 46°,0.000
2,C1-C2-O3-C4 -70°; C2-O3-C4-N5 -170°; O3-C4-N5-C6 -88°; C4-N5-C6-N7 -180°; C4-N5-C11-O12 -111°,0.106
3,C1-C2-O3-C4 174°; C2-O3-C4-N5 69°; O3-C4-N5-C6 -101°; C4-N5-C6-N7 -174°; C4-N5-C11-O12 70°,0.154
4,C1-C2-O3-C4 71°; C2-O3-C4-N5 68°; O3-C4-N5-C6 -107°; C4-N5-C6-N7 -10°; C4-N5-C11-O12 -100°,0.154
5,C1-C2-O3-C4 -69°; C2-O3-C4-N5 -161°; O3-C4-N5-C6 -79°; C4-N5-C6-N7 157°; C4-N5-C11-O12 138°,0.240

### COC[C@H]1CC[C@H](C(C)C)C1=O

conformer,shape,relative energy (eV)
1,C1-O2-C3-C4 -173°; O2-C3-C4-C5 -55°; C6-C7-C8-C9 -59°,0.000
2,C1-O2-C3-C4 179°; O2-C3-C4-C5 64°; C6-C7-C8-C9 -60°,0.020
3,C1-O2-C3-C4 -173°; O2-C3-C4-C5 -55°; C6-C7-C8-C9 -71°,0.036
4,C1-O2-C3-C4 180°; O2-C3-C4-C5 62°; C6-C7-C8-C9 169°,0.053
5,C1-O2-C3-C4 179°; O2-C3-C4-C5 64°; C6-C7-C8-C9 162°,0.056

### COC[C@H]1CC[C@@H](C(C)C)C1=O

conformer,shape,relative energy (eV)
1,C1-O2-C3-C4 -174°; O2-C3-C4-C5 -54°; C6-C7-C8-C9 -66°,0.000
2,C1-O2-C3-C4 -172°; O2-C3-C4-C5 -53°; C6-C7-C8-C9 -72°,0.024
3,C1-O2-C3-C4 -175°; O2-C3-C4-C5 -53°; C6-C7-C8-C9 -169°,0.029
4,C1-O2-C3-C4 -174°; O2-C3-C4-C5 -55°; C6-C7-C8-C9 -59°,0.036
5,C1-O2-C3-C4 179°; O2-C3-C4-C5 65°; C6-C7-C8-C9 59°,0.041

### CN[C@H]1CCCOC[C@@H]1C(=O)OC

conformer,shape,relative energy (eV)
1,C1-N2-C3-C4 82°; C8-C9-C10-O11 -48°; C9-C10-O12-C13 179°,0.000
2,C1-N2-C3-C4 79°; C8-C9-C10-O11 153°; C9-C10-O12-C13 -177°,0.000
3,C1-N2-C3-C4 166°; C8-C9-C10-O11 -114°; C9-C10-O12-C13 -178°,0.008
4,C1-N2-C3-C4 -65°; C8-C9-C10-O11 -126°; C9-C10-O12-C13 -180°,0.031
5,C1-N2-C3-C4 71°; C8-C9-C10-O11 94°; C9-C10-O12-C13 178°,0.052

### OCCc1ncnn1C(F)(F)F

conformer,shape,relative energy (eV)
1,H13-O1-C2-C3 -65°; O1-C2-C3-C4 65°; C2-C3-C4-N5 -16°; N7-N8-C9-F10 -31°; hydrogen bond O1-H···N5 2.11 Å,0.000
2,H13-O1-C2-C3 -168°; O1-C2-C3-C4 64°; C2-C3-C4-N5 86°; N7-N8-C9-F10 49°,0.115
3,H13-O1-C2-C3 179°; O1-C2-C3-C4 180°; C2-C3-C4-N5 0°; N7-N8-C9-F10 123°,0.142
4,H13-O1-C2-C3 -180°; O1-C2-C3-C4 178°; C2-C3-C4-N5 -83°; N7-N8-C9-F10 17°,0.148
5,H13-O1-C2-C3 51°; O1-C2-C3-C4 49°; C2-C3-C4-N5 -105°; N7-N8-C9-F10 -160°,0.149